# Computed bond lengths and angles (gas phase, atoms numbered as in the SMILES, hydrogens last)

## NS(=O)(=O)[C@]1(B(O)O)C[C@@H](CO)c2cn[nH]c21

bond	length (Å)
N1-S2	1.639
S2=O3	1.430
S2=O4	1.439
S2-C5	1.783
C5-B6	1.605
B6-O7	1.352
B6-O8	1.356
C5-C9	1.569
C9-C10	1.557
C10-C11	1.520
C11-O12	1.417
C10-C13	1.496
C13:C14	1.408
C14:N15	1.335
N15:N16	1.350
N16:C17	1.345
C17-C5	1.488
C17:C13	1.367

angle	value (degrees)
N1-S2-O3	110.0
N1-S2-O4	105.8
N1-S2-C5	104.7
O3-S2-O4	120.4
O3-S2-C5	106.8
O4-S2-C5	108.0
S2-C5-B6	107.8
S2-C5-C9	111.4
S2-C5-C17	109.4
B6-C5-C9	110.4
B6-C5-C17	117.3
C9-C5-C17	100.4
C5-B6-O7	123.1
C5-B6-O8	116.2

## NS(=O)(=O)[C@]1(B(O)OCCO)C[C@H]1O[C@H]1CC[C@@H]2[C@@H]1C[C@H]1CC[C@H]12

bond	length (Å)
N1-S2	1.645
S2=O3	1.443
S2=O4	1.428
S2-C5	1.748
C5-B6	1.580
B6-O7	1.363
B6-O8	1.352
O8-C9	1.423
C9-C10	1.510
C10-O11	1.417
C5-C12	1.519
C12-C13	1.472
C13-O14	1.376
O14-C15	1.426
C15-C16	1.548
C16-C17	1.551
C17-C18	1.521
C18-C19	1.526
C19-C20	1.527
C20-C21	1.549
C21-C22	1.552
C22-C23	1.548
C23-C24	1.543
C13-C5	1.549
C19-C15	1.518
C24-C21	1.567
C24-C18	1.519

angle	value (degrees)
N1-S2-O3	108.5
N1-S2-O4	106.0
N1-S2-C5	105.0
O3-S2-O4	119.5
O3-S2-C5	107.0
O4-S2-C5	110.0
S2-C5-B6	115.3
S2-C5-C12	116.4
S2-C5-C13	119.3
B6-C5-C12	119.0
B6-C5-C13	117.3
C12-C5-C13	57.3
C5-B6-O7	122.7
C5-B6-O8	116.8